Electron affinities of radicals, calculated (isolated molecules, 298.15 K, ±2 kJ/mol)

radical: anion, electron affinity (kJ/mol)
- O=C(O)[CH]OC(=O)CC1CC1: O=C(O)[CH-]OC(=O)CC1CC1, 178.9
- O=C(O)[CH]CC(=O)OC[N+](=O)[O-]: O=C(O)[CH-]CC(=O)OC[N+](=O)[O-], 225.1
- O=C(O)COC(=O)[CH]C1CC1: O=C(O)COC(=O)[CH-]C1CC1, 239.0
- O=C(O)[CH]OC(=O)CC(=O)OO: O=C(O)[CH-]OC(=O)CC(=O)OO, 262.3
- O=C(O)CC(=O)OC[S]: O=C(O)CC(=O)OC[S-], 285.0
- O=C(O)C[CH]C(=O)OC[N+](=O)[O-]: O=C(O)C[CH-]C(=O)OC[N+](=O)[O-], 297.2
- O=C(O)[CH]C(=O)OCC1CC1: O=C(O)[CH-]C(=O)OCC1CC1, 299.0
- O=C(O)[CH]C(=O)OCCc1ccccc1: O=C(O)[CH-]C(=O)OCCc1ccccc1, 307.4
- O=C(O)[CH]C(=O)OCS: O=C(O)[CH-]C(=O)OCS, 323.6
- O=C(O)[CH]C(=O)OCC(F)(F)F: O=C(O)[CH-]C(=O)OCC(F)(F)F, 338.2
- O=C(O)[CH]C(=O)OCBr: O=C(O)[CH-]C(=O)OCBr, 341.2
- [O]C(=O)CC(=O)OCC1CC1: O=C([O-])CC(=O)OCC1CC1, 365.8
- [O]C(=O)COC(=O)CC1CC1: O=C([O-])COC(=O)CC1CC1, 371.6
- [O]C(=O)CC(=O)OCCc1ccccc1: O=C([O-])CC(=O)OCCc1ccccc1, 375.5
- O=C(O)COC(=O)[CH]C(=O)OO: O=C(O)COC(=O)[CH-]C(=O)OO, 377.8
- [O]C(=O)CC(=O)OCS: O=C([O-])CC(=O)OCS, 382.3
- [O]C(=O)CCC(=O)OC[N+](=O)[O-]: O=C([O-])CCC(=O)OC[N+](=O)[O-], 384.8
- [O]C(=O)CC(=O)OCC(F)(F)F: O=C([O-])CC(=O)OCC(F)(F)F, 393.3
- [O]C(=O)CC(=O)OCBr: O=C([O-])CC(=O)OCBr, 393.5
- [O]C(=O)COC(=O)CC(=O)OO: O=C([O-])COC(=O)CC(=O)OO, 450.8